**Computed vibrations of NC(=O)[C@@H]1CC(=O)N(C(N)=O)C1, C6H9N3O3 (isolated molecules, harmonic)**

Frequencies (harmonic, cm-1): 25, 60, 82, 113, 151, 195, 209, 273, 291, 336, 344, 399, 456, 535, 574, 608, 619, 635, 656, 684, 763, 782, 785, 871, 921, 993, 1032, 1063, 1103, 1113, 1132, 1196, 1222, 1252, 1270, 1285, 1325, 1335, 1390, 1419, 1443, 1473, 1534, 1610, 1631, 1769, 1772, 1792, 3059, 3065, 3070, 3143, 3145, 3529, 3610, 3726, 3752
Zero-point energy: 103.8 kcal/mol
Entropy at 298.15 K (vibrations below 60 cm^-1 counted as 60): 447.6 J/(mol K)
Rotational constants (GHz): 1.897, 0.570, 0.476